# Conformers (computed, isolated molecules, atoms numbered as in the SMILES, hydrogens last, ±0.1 kcal/mol)

## C=C(O/C=N\[C@@]1(C)CC[C@H](B(O)OCN)N1)c1cc(C(=O)O)n[nH]1

{"conformer": "1", "shape": "C1-C2-O3-C4 100°; C2-O3-C4-N5 149°; C4-N5-C6-C7 69°; C9-C10-B11-O12 168°; C10-B11-O12-H36 3°; hydrogen bond O12-H···N23 1.88 Å; hydrogen bond N24-H···N16 1.70 Å", "relative_energy_kcal_per_mol": 0.00}
{"conformer": "2", "shape": "C1-C2-O3-C4 -34°; C2-O3-C4-N5 165°; C4-N5-C6-C7 154°; C9-C10-B11-O12 146°; C10-B11-O12-H36 175°; hydrogen bond N15-H···N16 2.24 Å; hydrogen bond N24-H···O12 1.91 Å", "relative_energy_kcal_per_mol": 10.51}
{"conformer": "3", "shape": "C1-C2-O3-C4 34°; C2-O3-C4-N5 -157°; C4-N5-C6-C7 -64°; C9-C10-B11-O12 -24°; C10-B11-O12-H36 -177°; hydrogen bond N15-H···N16 2.24 Å; hydrogen bond O22-H···N23 2.12 Å", "relative_energy_kcal_per_mol": 10.75}
{"conformer": "4", "shape": "C1-C2-O3-C4 34°; C2-O3-C4-N5 -157°; C4-N5-C6-C7 -62°; C9-C10-B11-O12 86°; C10-B11-O12-H36 5°; hydrogen bond N16-H···O13 2.28 Å; hydrogen bond O22-H···N23 2.12 Å", "relative_energy_kcal_per_mol": 15.79}
{"conformer": "5", "shape": "C1-C2-O3-C4 32°; C2-O3-C4-N5 -153°; C4-N5-C6-C7 -67°; C9-C10-B11-O12 21°; C10-B11-O12-H36 -4°", "relative_energy_kcal_per_mol": 15.80}

## N#C[C@@H](CCO)Cc1ccc(C(F)(F)F)cc1

{"conformer": "1", "shape": "C2-C3-C4-C5 -63°; C3-C4-C5-O6 -61°; C4-C5-O6-H23 174°; C2-C3-C7-C8 -67°; C3-C7-C8-C9 81°", "relative_energy_kcal_per_mol": 0.00}
{"conformer": "2", "shape": "C2-C3-C4-C5 -59°; C3-C4-C5-O6 -60°; C4-C5-O6-H23 174°; C2-C3-C7-C8 174°; C3-C7-C8-C9 110°", "relative_energy_kcal_per_mol": 0.41}
{"conformer": "3", "shape": "C2-C3-C4-C5 -174°; C3-C4-C5-O6 53°; C4-C5-O6-H23 175°; C2-C3-C7-C8 -69°; C3-C7-C8-C9 -108°", "relative_energy_kcal_per_mol": 1.08}
{"conformer": "4", "shape": "C2-C3-C4-C5 -177°; C3-C4-C5-O6 51°; C4-C5-O6-H23 175°; C2-C3-C7-C8 62°; C3-C7-C8-C9 83°", "relative_energy_kcal_per_mol": 1.11}
{"conformer": "5", "shape": "C2-C3-C4-C5 -66°; C3-C4-C5-O6 -60°; C4-C5-O6-H23 -75°; C2-C3-C7-C8 -68°; C3-C7-C8-C9 80°", "relative_energy_kcal_per_mol": 1.12}

## CO[C@@](O)(Cc1ccc(C(F)(F)F)cc1)SC

{"conformer": "1", "shape": "C1-O2-C3-O4 50°; O2-C3-O4-H21 -84°; O2-C3-C5-C6 63°; C3-C5-C6-C7 100°; C8-C9-C10-F11 152°", "relative_energy_kcal_per_mol": 0.00}
{"conformer": "2", "shape": "C1-O2-C3-O4 52°; O2-C3-O4-H21 72°; O2-C3-C5-C6 -67°; C3-C5-C6-C7 83°; C8-C9-C10-F11 84°", "relative_energy_kcal_per_mol": 0.43}
{"conformer": "3", "shape": "C1-O2-C3-O4 53°; O2-C3-O4-H21 -85°; O2-C3-C5-C6 176°; C3-C5-C6-C7 76°; C8-C9-C10-F11 144°", "relative_energy_kcal_per_mol": 1.02}
{"conformer": "4", "shape": "C1-O2-C3-O4 50°; O2-C3-O4-H21 -81°; O2-C3-C5-C6 -61°; C3-C5-C6-C7 92°; C8-C9-C10-F11 161°", "relative_energy_kcal_per_mol": 1.02}
{"conformer": "5", "shape": "C1-O2-C3-O4 50°; O2-C3-O4-H21 77°; O2-C3-C5-C6 64°; C3-C5-C6-C7 102°; C8-C9-C10-F11 158°", "relative_energy_kcal_per_mol": 1.70}

## c1nsc(/N=N/C2CCCCC2)n1

{"conformer": "1", "shape": "S3-C4-N5-N6 2°; N5-N6-C7-C8 -117°; N6 on C7 equatorial", "relative_energy_kcal_per_mol": 0.00}
{"conformer": "2", "shape": "S3-C4-N5-N6 1°; N5-N6-C7-C8 118°; N6 on C7 equatorial", "relative_energy_kcal_per_mol": 1.07}
{"conformer": "3", "shape": "S3-C4-N5-N6 160°; N5-N6-C7-C8 120°; N6 on C7 equatorial", "relative_energy_kcal_per_mol": 3.47}
{"conformer": "4", "shape": "S3-C4-N5-N6 -154°; N5-N6-C7-C8 6°; N6 on C7 equatorial", "relative_energy_kcal_per_mol": 4.71}
{"conformer": "5", "shape": "S3-C4-N5-N6 -1°; N5-N6-C7-C8 130°", "relative_energy_kcal_per_mol": 5.78}

## S[C@@H]1CCC[C@@H](Cc2ccccc2)N1

{"conformer": "1", "shape": "H15-S1-C2-C3 178°; C5-C6-C7-C8 -64°; C6-C7-C8-C9 -74°; S1 on C2 equatorial; C7 on C6 axial", "relative_energy_kcal_per_mol": 0.00}
{"conformer": "2", "shape": "H15-S1-C2-C3 173°; C5-C6-C7-C8 -167°; C6-C7-C8-C9 84°; S1 on C2 axial; C7 on C6 equatorial", "relative_energy_kcal_per_mol": 0.52}
{"conformer": "3", "shape": "H15-S1-C2-C3 -37°; C5-C6-C7-C8 -63°; C6-C7-C8-C9 106°; S1 on C2 axial; C7 on C6 equatorial", "relative_energy_kcal_per_mol": 0.69}
{"conformer": "4", "shape": "H15-S1-C2-C3 43°; C5-C6-C7-C8 -63°; C6-C7-C8-C9 105°; S1 on C2 equatorial; C7 on C6 axial", "relative_energy_kcal_per_mol": 1.49}
{"conformer": "5", "shape": "H15-S1-C2-C3 -39°; C5-C6-C7-C8 -167°; C6-C7-C8-C9 88°; S1 on C2 axial; C7 on C6 equatorial", "relative_energy_kcal_per_mol": 1.94}

## CC(=O)c1cc(C(C)(C)C)no1

{"conformer": "1", "shape": "C1-C2-C4-C5 -180°; C5-C6-C7-C8 60°", "relative_energy_kcal_per_mol": 0.00}
{"conformer": "2", "shape": "C1-C2-C4-C5 0°; C5-C6-C7-C8 60°", "relative_energy_kcal_per_mol": 2.25}
{"conformer": "3", "shape": "C1-C2-C4-C5 0°; C5-C6-C7-C8 121°", "relative_energy_kcal_per_mol": 2.87}